Reaction enthalpies from bond strengths, computed (isolated molecules, 298.15 K, bond dissociation enthalpies in kcal/mol, machine-learned potential, ±0.6 kcal/mol)

CC(=O)NC1CSNC(Cl)CC1N + ClCl -> Cl + NC1CC(Cl)NSCC1NC(=O)CCl; broken H-C in CC(=O)NC1CSNC(Cl)CC1N 99.9, Cl-Cl in ClCl 57.8; formed H-Cl in Cl 103.0, C-Cl in NC1CC(Cl)NSCC1NC(=O)CCl 80.4; ΔH 157.7 - 183.4 = -25.7 kcal/mol